Conformers of CC(=O)Oc1ccc2c(C(C)(C)C)c[nH]c2c1 (computed, gas phase, atoms numbered as in the SMILES, hydrogens last, ±0.1 kcal/mol)

conformer: shape | energy above the lowest (kcal/mol)
1: C1-C2-O4-C5 179°; C2-O4-C5-C6 -129°; C8-C9-C10-C11 180° | 0.00
2: C1-C2-O4-C5 180°; C2-O4-C5-C6 -72°; C8-C9-C10-C11 0° | 3.01
3: C1-C2-O4-C5 0°; C2-O4-C5-C6 -90°; C8-C9-C10-C11 179° | 3.24